## Computed conformers (isolated molecules, atoms numbered as in the SMILES, hydrogens last, ±0.1 kcal/mol)

### CS(=O)(=O)CSSCc1ccc(C#N)cc1

conformer,shape,ΔE (kcal/mol)
1,C1-S2-C5-S6 -57°; S2-C5-S6-S7 -93°; C5-S6-S7-C8 91°; S6-S7-C8-C9 50°; S7-C8-C9-C10 63°,0.00
2,C1-S2-C5-S6 58°; S2-C5-S6-S7 93°; C5-S6-S7-C8 -91°; S6-S7-C8-C9 -52°; S7-C8-C9-C10 113°,0.02
3,C1-S2-C5-S6 176°; S2-C5-S6-S7 94°; C5-S6-S7-C8 -92°; S6-S7-C8-C9 -55°; S7-C8-C9-C10 -79°,1.00
4,C1-S2-C5-S6 58°; S2-C5-S6-S7 85°; C5-S6-S7-C8 -97°; S6-S7-C8-C9 163°; S7-C8-C9-C10 -87°,1.35
5,C1-S2-C5-S6 61°; S2-C5-S6-S7 -95°; C5-S6-S7-C8 -89°; S6-S7-C8-C9 63°; S7-C8-C9-C10 76°,2.29

### C[Si](C)(C)[C@@]1(O)CC[C@H](N(N)C(=O)CO)[C@@]2(CO)CCCS[C@@H]21

conformer,shape,ΔE (kcal/mol)
1,C1-Si2-C5-O6 -78°; Si2-C5-O6-H33 -69°; C8-C9-N10-N11 128°; C9-N10-N11-H39 -55°; C9-N10-C12-O13 -8°; Si2 on C5 equatorial; O6 on C5 axial; N10 on C9 equatorial; C17 on C16 axial; C19 on C16 equatorial; S22 on C23 equatorial; C9 on C16 equatorial; C17 on C16 axial; C5 on C23 equatorial; hydrogen bond O15-H···O13 1.96 Å; hydrogen bond O18-H···O13 1.94 Å,0.00
2,C1-Si2-C5-O6 173°; Si2-C5-O6-H33 176°; C8-C9-N10-N11 -55°; C9-N10-N11-H39 -156°; C9-N10-C12-O13 -173°; hydrogen bond O6-H···O18 1.85 Å; hydrogen bond O15-H···O13 1.96 Å,3.32
3,C1-Si2-C5-O6 32°; Si2-C5-O6-H33 -54°; C8-C9-N10-N11 -29°; C9-N10-N11-H39 139°; C9-N10-C12-O13 -3°; hydrogen bond N11-H···O18 2.15 Å; hydrogen bond O15-H···O13 1.94 Å; hydrogen bond O18-H···O6 1.82 Å,3.38
4,C1-Si2-C5-O6 40°; Si2-C5-O6-H33 -71°; C8-C9-N10-N11 126°; C9-N10-N11-H39 57°; C9-N10-C12-O13 -7°; Si2 on C5 equatorial; O6 on C5 axial; N10 on C9 equatorial; C17 on C16 axial; C19 on C16 equatorial; S22 on C23 equatorial; C9 on C16 equatorial; C17 on C16 axial; C5 on C23 equatorial; hydrogen bond O18-H···O13 1.94 Å,3.78